One bond to hydrogen stretched or pressed: calculated positions (Å) and forces (meV/Å, ±9); atoms in the order of the SMILES, hydrogens last

| molecule | bond | relaxed length (Å) | length (Å) | force on H, away from its neighbour (meV/Å) | energy above the relaxed shape (meV) |
| --- | --- | --- | --- | --- | --- |
| O=C(O)/C=C/[C@H](O)C(F)(F)F | C5–H14 | 1.082 | 1.408 | -4827 | 1056 |
| CN(/C=C/CF)Cc1ccccc1 | C1–H16 | 1.089 | 1.001 | 3761 | 152 |
| N#CCCC(=O)O/N=C\c1ccc(N)cc1 | C15–H26 | 1.082 | 1.298 | -4150 | 549 |
| CS(=O)(=O)[C@H]1NC(=O)[C@H]1c1ccccc1 | C13–H24 | 1.081 | 0.995 | 3873 | 153 |
| C#CCCC(=N)[SiH3] | N6–H13 | 1.021 | 1.123 | -2975 | 171 |
| C=CC[C@@H]1C=C[C@@H](c2ccc(N)cc2)C=C1 | C7–H25 | 1.096 | 0.965 | 6155 | 356 |

O=C(O)/C=C/[C@H](O)C(F)(F)F

Positions:
O1 1.552 0.101 -2.708
C2 0.536 -0.491 -2.446
O3 -0.204 -1.124 -3.377
C4 -0.063 -0.628 -1.100
C5 0.527 -0.040 -0.062
C6 0.006 -0.127 1.334
O7 -1.177 -0.877 1.364
C8 -0.246 1.270 1.897
F9 0.891 1.966 1.959
F10 -0.734 1.175 3.142
F11 -1.119 1.963 1.176
H12 0.246 -0.984 -4.220
H13 -0.970 -1.202 -0.997
H14 1.709 0.699 -0.262
H15 0.780 -0.562 1.977
H16 -1.461 -0.967 2.277

Forces:
O1 -72 -51 -37
C2 100 61 -23
O3 2 -3 -41
C4 407 249 -70
C5 3444 2123 -582
C6 215 191 100
O7 -29 -29 -63
C8 57 13 -58
F9 -26 17 46
F10 -12 -9 22
F11 1 -5 4
H12 -18 -8 37
H13 -31 -11 60
H14 -4056 -2542 626
H15 -3 -5 -20
H16 19 11 -2

CN(/C=C/CF)Cc1ccccc1

Positions:
C1 0.172 -1.597 -1.361
N2 0.192 -0.161 -1.519
C3 1.387 0.488 -1.333
C4 2.595 -0.071 -1.140
C5 3.807 0.772 -1.040
F6 4.299 0.787 0.275
C7 -1.030 0.537 -1.161
C8 -1.472 0.317 0.269
C9 -2.780 -0.069 0.549
C10 -3.196 -0.277 1.860
C11 -2.298 -0.107 2.907
C12 -0.987 0.272 2.636
C13 -0.575 0.484 1.327
H14 -0.819 -1.966 -1.617
H15 0.405 -1.907 -0.336
H16 0.840 -2.012 -1.980
H17 1.310 1.569 -1.395
H18 2.714 -1.140 -1.036
H19 3.591 1.805 -1.312
H20 4.624 0.403 -1.658
H21 -1.828 0.209 -1.831
H22 -0.867 1.599 -1.346
H23 -3.478 -0.213 -0.266
H24 -4.215 -0.578 2.061
H25 -2.616 -0.275 3.927
H26 -0.282 0.400 3.446
H27 0.449 0.766 1.124

Forces:
C1 -2393 1402 2208
N2 -9 104 16
C3 -56 1 -16
C4 11 0 14
C5 -4 -17 -11
F6 4 4 14
C7 -26 -17 18
C8 9 5 -1
C9 25 -5 -23
C10 -32 -6 16
C11 -22 -5 20
C12 29 -2 14
C13 -31 -6 -32
H14 -19 28 50
H15 -62 26 53
H16 2519 -1541 -2330
H17 4 -10 4
H18 3 -10 -10
H19 -4 7 0
H20 8 1 -2
H21 15 7 7
H22 2 15 -7
H23 0 4 1
H24 17 5 3
H25 4 6 -9
H26 -5 3 1
H27 12 1 3

N#CCCC(=O)O/N=C\c1ccc(N)cc1

Positions:
N1 -2.730 -5.902 2.363
C2 -1.879 -5.124 2.447
C3 -0.816 -4.124 2.527
C4 -1.057 -2.995 1.529
C5 0.056 -1.987 1.626
O6 0.988 -2.076 2.377
O7 0.008 -0.901 0.808
N8 -1.129 -0.886 -0.038
C9 -1.117 0.134 -0.817
C10 -0.201 1.249 -1.019
C11 -0.554 2.150 -2.033
C12 0.227 3.248 -2.338
C13 1.406 3.487 -1.625
N14 2.170 4.612 -1.881
C15 1.766 2.599 -0.606
C16 0.983 1.498 -0.305
H17 -0.772 -3.733 3.542
H18 0.140 -4.607 2.334
H19 -2.009 -2.499 1.711
H20 -1.113 -3.371 0.509
H21 -1.993 0.132 -1.457
H22 -1.461 1.978 -2.597
H23 -0.072 3.928 -3.125
H24 3.127 4.567 -1.579
H25 2.066 5.014 -2.796
H26 2.853 2.813 0.071
H27 1.292 0.836 0.483

Forces:
N1 26 22 7
C2 -35 -28 -7
C3 4 19 26
C4 -20 -6 -21
C5 19 -20 42
O6 -19 7 -19
O7 -3 9 -25
N8 10 0 16
C9 1 0 -7
C10 14 43 -22
C11 -16 -15 -10
C12 -21 -43 18
C13 295 161 98
N14 -60 -10 -34
C15 3041 540 1944
C16 212 44 137
H17 0 -11 -17
H18 9 -4 -3
H19 5 3 0
H20 4 4 6
H21 2 -2 2
H22 -15 1 -6
H23 15 -6 18
H24 13 -25 24
H25 -6 2 0
H26 -3469 -666 -2179
H27 -9 -24 9

CS(=O)(=O)[C@H]1NC(=O)[C@H]1c1ccccc1

Positions:
C1 0.510 0.255 2.068
S2 -1.042 1.069 1.868
O3 -2.101 0.103 1.921
O4 -1.052 2.201 2.752
C5 -1.064 1.792 0.225
N6 0.003 2.742 0.001
C7 0.458 2.163 -1.161
O8 1.328 2.462 -1.929
C9 -0.592 1.034 -1.062
C10 -0.110 -0.385 -0.997
C11 -1.009 -1.406 -0.681
C12 -0.569 -2.719 -0.581
C13 0.769 -3.027 -0.809
C14 1.663 -2.017 -1.144
C15 1.226 -0.699 -1.239
H16 0.518 -0.675 1.511
H17 0.585 0.075 3.139
H18 1.304 0.925 1.748
H19 -2.076 2.197 0.169
H20 0.174 3.641 0.421
H21 -1.342 1.151 -1.845
H22 -2.044 -1.168 -0.480
H23 -1.269 -3.500 -0.321
H24 1.084 -3.968 -0.737
H25 2.701 -2.251 -1.333
H26 1.920 0.085 -1.509

Forces:
C1 -12 13 7
S2 -8 -10 1
O3 18 20 3
O4 0 -16 -8
C5 14 -3 -1
N6 -16 -13 -8
C7 -11 -14 15
O8 5 9 -13
C9 19 23 20
C10 -7 -3 3
C11 -24 -5 6
C12 -16 76 0
C13 -1143 3516 -279
C14 -81 63 9
C15 45 6 -21
H16 -1 0 3
H17 -1 0 -8
H18 0 0 1
H19 1 -1 3
H20 1 0 1
H21 -10 3 -12
H22 -2 9 -3
H23 6 -2 -5
H24 1222 -3664 282
H25 7 -3 0
H26 -9 -2 4

C#CCCC(=N)[SiH3]

Positions:
C1 2.613 0.555 -0.997
C2 1.475 0.272 -1.275
C3 0.091 -0.092 -1.571
C4 -0.469 -1.112 -0.571
C5 -0.434 -0.623 0.855
N6 0.063 -1.406 1.740
Si7 -1.130 1.084 1.290
H8 3.618 0.801 -0.761
H9 -0.521 0.813 -1.575
H10 0.034 -0.509 -2.576
H11 -1.508 -1.318 -0.842
H12 0.089 -2.045 -0.621
H13 0.014 -0.940 2.761
H14 -2.508 1.216 0.771
H15 -0.306 2.158 0.705
H16 -1.127 1.188 2.761

Forces:
C1 -34 -10 -8
C2 21 -2 -7
C3 20 4 32
C4 32 -37 23
C5 -61 174 139
N6 -68 1062 2604
Si7 4 -15 -32
H8 7 4 4
H9 -4 -5 0
H10 -5 0 -10
H11 -9 -3 5
H12 4 -9 -13
H13 90 -1158 -2740
H14 4 3 0
H15 -5 0 -1
H16 2 -9 5

C=CC[C@@H]1C=C[C@@H](c2ccc(N)cc2)C=C1

Positions:
C1 0.827 4.098 3.454
C2 0.390 4.111 2.195
C3 1.062 3.414 1.055
C4 0.184 2.313 0.422
C5 -0.069 1.200 1.393
C6 0.281 -0.069 1.180
C7 0.932 -0.566 -0.079
C8 0.117 -1.680 -0.710
C9 -1.197 -1.451 -1.117
C10 -1.955 -2.456 -1.698
C11 -1.414 -3.731 -1.891
N12 -2.156 -4.727 -2.535
C13 -0.101 -3.967 -1.488
C14 0.649 -2.951 -0.905
C15 1.162 0.548 -1.060
C16 0.813 1.816 -0.844
H17 0.298 4.617 4.240
H18 1.731 3.568 3.725
H19 -0.524 4.648 1.959
H20 2.001 2.968 1.386
H21 1.301 4.143 0.276
H22 -0.775 2.784 0.171
H23 -0.540 1.471 2.330
H24 0.074 -0.814 1.938
H25 1.787 -0.949 0.151
H26 -1.631 -0.470 -0.974
H27 -2.971 -2.256 -2.012
H28 -3.152 -4.621 -2.439
H29 -1.870 -5.664 -2.305
H30 0.336 -4.946 -1.635
H31 1.668 -3.155 -0.598
H32 1.619 0.271 -2.003
H33 1.004 2.558 -1.613

Forces:
C1 -10 0 -36
C2 -6 -6 35
C3 -8 19 -6
C4 -12 -7 -17
C5 10 -24 14
C6 -97 103 0
C7 -5169 2277 -1396
C8 -171 45 -51
C9 6 -78 -23
C10 21 7 1
C11 10 12 11
N12 0 13 -2
C13 -35 17 -7
C14 55 31 21
C15 -65 54 -58
C16 -1 28 -11
H17 -3 5 2
H18 5 -1 1
H19 8 -6 3
H20 17 -6 5
H21 2 -4 1
H22 -4 -2 0
H23 3 3 7
H24 -2 -21 19
H25 5453 -2448 1467
H26 -11 28 7
H27 -1 -2 -2
H28 -3 0 0
H29 4 -9 5
H30 10 -17 -2
H31 -12 -9 -3
H32 3 3 4
H33 4 -5 9